# Electron affinities of radicals, computed (gas phase, 298.15 K, ±1.9 kJ/mol)

{"radical": "CCOC1=NN=C[N]1", "anion": "CCOc1nnc[n-]1", "electron_affinity_kj_per_mol": 285}
{"radical": "CCOC1=NN=N[N]1", "anion": "CCOc1nnn[n-]1", "electron_affinity_kj_per_mol": 346}